# Computed enthalpies of isomers (isolated molecules, 298.15 K)

## C14H25N (±1 kJ/mol)

| isomer | relative enthalpy (kJ/mol) |
| --- | --- |
| C1CC[C@@H]2CCNC[C@]23CCCC[C@@H]3C1 | 0 |
| C1CC[C@@H]2CCNC[C@@]23CCCC[C@@H]3C1 | 7 |
| C1CC[C@@H]2CCNC[C@]23CCCC[C@H]3C1 | 7 |
| C1CC[C@@H]2CCNC[C@@]23CCCC[C@H]3C1 | 28 |

## C11H13NO2 (±3 kJ/mol)

| isomer | relative enthalpy (kJ/mol) |
| --- | --- |
| Cc1ccc(C(=N)CCC(=O)O)cc1 | 0 |
| CC(=O)OCC(=N)c1ccc(C)cc1 | 40 |
| COC(=O)CC(=N)c1ccc(C)cc1 | 53 |
| CC(=O)CCC(=N)Oc1ccccc1 | 81 |
| COc1ccc(C(=N)CC(C)=O)cc1 | 119 |
| Nc1ccc(CC(=C=O)CCO)cc1 | 142 |
| COCCC(=C=O)c1ccc(N)cc1 | 180 |
| COCC(=C=O)Cc1ccc(N)cc1 | 183 |
| COc1ccc(C(=N)C[C@@H]2CO2)cc1 | 242 |
| COc1ccc(CC(=N)[C@@H]2CO2)cc1 | 245 |
| CN(C)CC(=C=O)Oc1ccccc1 | 273 |
| C=C(C)/C(COc1ccccc1)=N/O | 288 |

## C7H12O3 (±0.8 kJ/mol)

| isomer | relative enthalpy (kJ/mol) |
| --- | --- |
| COC/C=C/C(=O)COC | 0 |
| COC/C=C\C(=O)COC | 2 |

## C11H19N3O2S2 (±1.2 kJ/mol)

| isomer | relative enthalpy (kJ/mol) |
| --- | --- |
| CCO[C@@H](Cc1ncsn1)[C@H]1C[C@H](NO)CCS1 | 0 |
| CCO[C@@H](Cc1ncsn1)[C@H]1C[C@@H](NO)CCS1 | 11 |
| CCO[C@@H](Cc1ncsn1)[C@@H]1C[C@H](NO)CCS1 | 15 |
| CCO[C@@H](Cc1ncsn1)[C@@H]1C[C@@H](NO)CCS1 | 17 |

## C9H17NO2S (±1 kJ/mol)

| isomer | relative enthalpy (kJ/mol) |
| --- | --- |
| CO[C@@H]1CC[C@@H](NC(C)=O)C[C@H]1S | 0 |
| CO[C@@H]1CC[C@H](NC(C)=O)C[C@@H]1S | 0 |
| CO[C@@H]1CC[C@H](NC(C)=O)C[C@H]1S | 6 |
| CO[C@@H]1CC[C@@H](NC(C)=O)C[C@@H]1S | 6 |

## C4H5NO4 (±0.8 kJ/mol)

| isomer | relative enthalpy (kJ/mol) |
| --- | --- |
| O=C(/C=C\O)C[N+](=O)[O-] | 0 |
| O=C(/C=C/O)C[N+](=O)[O-] | 30 |

## C14H14N4O2 (±4 kJ/mol)

| isomer | relative enthalpy (kJ/mol) |
| --- | --- |
| CC(=O)Nc1ccc(C(=O)Nc2ccc(C)cc2)nn1 | 0 |
| O=C(Cc1ncncc1O)c1cc2c(cn1)NCCC2 | 19 |
| CC(=O)[C@@H]1N[C@H]1NC(=O)Nc1cccc2ncccc12 | 49 |
| CNc1ccccc1/C=N/c1nc(C=O)cc(CO)n1 | 91 |
| COC(=O)c1ccc2cc3nn[nH]c3c(CN)c2c1C | 106 |
| CC(C)c1c[nH]cc1NC(=O)c1noc2ccncc12 | 136 |
| C=Cn1cnc(OCC(=C)C(=O)Nc2ccccc2)n1 | 168 |
| c1ncc2cc(/N=N/[C@@]34COCC[C@@H]3CO4)ccc2n1 | 292 |
| C#C[C@@H]1CCCCc2coc(NC(=O)c3cnn[nH]3)c21 | 314 |

## C9H12N2O3 (±3 kJ/mol)

| isomer | relative enthalpy (kJ/mol) |
| --- | --- |
| Nc1ccc(C[C@@](N)(O)C(=O)O)cc1 | 0 |
| N[C@@H](O)C(=O)NCOc1ccccc1 | 71 |
| C=C[C@@H](CC#N)OC(=O)CNC(C)=O | 102 |
| O=C(Nc1cocn1)[C@@H]1CCCOC1 | 122 |
| CO/C(CC(N)=O)=N/Cc1ccco1 | 162 |
| CN(C)COc1cccc([N+](=O)[O-])c1 | 419 |